**Computed bond strengths (isolated molecules, 298.15 K, ±2 kJ/mol)**

ON=CC1CCCCCC1

bond: radicals formed; bond dissociation enthalpy (kJ/mol)
- N-O: [OH] (hydroxyl radical) + [N]=CC1CCCCCC1; 256
- C-H: ON=C[C]1CCCCCC1 + [H] (hydrogen atom); 338
- O-H: [O]N=CC1CCCCCC1 + [H] (hydrogen atom); 352
- C-C: [CH]=NO + [CH]1CCCCCC1; 390
- C-H: ON=CC1C[CH]CCCC1 + [H] (hydrogen atom); 401
- C-H: ON=CC1CC[CH]CCC1 + [H] (hydrogen atom); 401
- C-H: ON=CC1[CH]CCCCC1 + [H] (hydrogen atom); 401
- C-H: ON=[C]C1CCCCCC1 + [H] (hydrogen atom); 435

ON=CC1CCCCO1

- N-O: [OH] (hydroxyl radical) + [N]=CC1CCCCO1; 259
- C-H: ON=C[C]1CCCCO1 + [H] (hydrogen atom); 341
- O-H: [O]N=CC1CCCCO1 + [H] (hydrogen atom); 352
- C-C: [CH]=NO + [CH]1CCCCO1; 393
- C-H: ON=CC1CCC[CH]O1 + [H] (hydrogen atom); 404
- C-H: ON=CC1C[CH]CCO1 + [H] (hydrogen atom); 416
- C-H: ON=CC1CC[CH]CO1 + [H] (hydrogen atom); 420
- C-H: ON=CC1[CH]CCCO1 + [H] (hydrogen atom); 423
- C-H: ON=[C]C1CCCCO1 + [H] (hydrogen atom); 444

ON=CC1CCCCS1

- N-O: [OH] (hydroxyl radical) + [N]=CC1CCCCS1; 254
- C-H: ON=C[C]1CCCCS1 + [H] (hydrogen atom); 335
- O-H: [O]N=CC1CCCCS1 + [H] (hydrogen atom); 353
- C-C: [CH]=NO + [CH]1CCCCS1; 375
- C-H: ON=CC1CCC[CH]S1 + [H] (hydrogen atom); 392
- C-H: ON=CC1CC[CH]CS1 + [H] (hydrogen atom); 411
- C-H: ON=CC1[CH]CCCS1 + [H] (hydrogen atom); 412
- C-H: ON=CC1C[CH]CCS1 + [H] (hydrogen atom); 414
- C-H: ON=[C]C1CCCCS1 + [H] (hydrogen atom); 438

ON=CC1CCCN1

- N-O: [OH] (hydroxyl radical) + [N]=CC1CCCN1; 259
- C-H: ON=C[C]1CCCN1 + [H] (hydrogen atom); 314
- O-H: [O]N=CC1CCCN1 + [H] (hydrogen atom); 353
- C-C: [CH]=NO + [CH]1CCCN1; 374
- C-H: ON=CC1CC[CH]N1 + [H] (hydrogen atom); 385
- N-H: ON=CC1CCC[N]1 + [H] (hydrogen atom); 393
- C-H: ON=CC1C[CH]CN1 + [H] (hydrogen atom); 408
- C-H: ON=CC1[CH]CCN1 + [H] (hydrogen atom); 409
- C-H: ON=[C]C1CCCN1 + [H] (hydrogen atom); 436

ON=CC1CCCNC1

- N-O: [OH] (hydroxyl radical) + [N]=CC1CCCNC1; 257
- C-H: ON=C[C]1CCCNC1 + [H] (hydrogen atom); 351
- O-H: [O]N=CC1CCCNC1 + [H] (hydrogen atom); 351
- C-H: ON=CC1[CH]NCCC1 + [H] (hydrogen atom); 384
- C-H: ON=CC1CC[CH]NC1 + [H] (hydrogen atom); 389
- N-H: ON=CC1CCC[N]C1 + [H] (hydrogen atom); 399
- C-C: [CH]=NO + [CH]1CCCNC1; 407
- C-H: ON=CC1[CH]CCNC1 + [H] (hydrogen atom); 416
- C-H: ON=CC1C[CH]CNC1 + [H] (hydrogen atom); 419
- C-H: ON=[C]C1CCCNC1 + [H] (hydrogen atom); 434